Bond strengths (computed, isolated molecules, 298.15 K, from a machine-learned potential, ±0.4 kcal/mol)

N=CC[SiH3]:

| bond | radicals formed | bond dissociation enthalpy (kcal/mol) |
| --- | --- | --- |
| C-C | [CH]=N + [CH2][SiH3] | 87.8 |
| C-Si | [CH2]C=N + [SiH3] | 77.0 |
| N-H | [N]=CC[SiH3] + hydrogen atom, [H] | 90.5 |
| C-H | N=[C]C[SiH3] + hydrogen atom, [H] | 95.2 |
| C-H | N=C[CH][SiH3] + hydrogen atom, [H] | 89.6 |
| Si-H | N=CC[SiH2] + hydrogen atom, [H] | 92.8 |

C#CCC=CCC=O:

| bond | radicals formed | bond dissociation enthalpy (kcal/mol) |
| --- | --- | --- |
| C-C | [C]#C + [CH2]C=CCC=O | 110.0 |
| C-C | C#C[CH2] + [CH]=CCC=O | 89.7 |
| C-C | [CH]=CCC#C + [CH2]C=O | 94.3 |
| C-C | C#CCC=C[CH2] + formyl radical, [CH]=O | 68.5 |
| C-H | [C]#CCC=CCC=O + hydrogen atom, [H] | 133.5 |
| C-H | C#C[CH]C=CCC=O + hydrogen atom, [H] | 78.8 |
| C-H | C#CC[C]=CCC=O + hydrogen atom, [H] | 109.9 |
| C-H | C#CCC=[C]CC=O + hydrogen atom, [H] | 109.7 |
| C-H | C#CCC=C[CH]C=O + hydrogen atom, [H] | 80.0 |
| C-H | C#CCC=CC[C]=O + hydrogen atom, [H] | 89.0 |